Computed tautomers (gas phase, 298.15 K, from a machine-learned potential, ±0.6 kcal/mol)

tautomer A: tautomer B | ΔH (A to B) (kcal/mol) | ΔG (A to B) (kcal/mol)
- CN(C)c1ccc2ccc(S)nc2c1: CN(C)c1ccc2c(c1)=NC(=S)CC=2 | 34.5 | 33.8
- CN(C)c1ccc2ccc(S)nc2c1: CN(C)c1ccc2ccc(=S)[nH]c2c1 | -2.9 | -2.7
- COC(=O)c1ccc2ccc(C(C)=O)cc2n1: C=C(O)c1ccc2ccc(C(=O)OC)nc2c1 | 12.6 | 12.9